**Calculated reaction energies (gas phase, 298.15 K, ±0.8 kcal/mol)**

reaction: type; heat of reaction (kcal/mol); Gibbs energy of reaction (kcal/mol)
- c1cc(OC2CCC3CCCCNC32)nnn1 + ClCl → Clc1cnnnc1OC1CCC2CCCCNC21 + Cl: chlorination of the aromatic ring; -26.5; -25.7
- c1cc(OC2CCC3CCCCNC32)nnn1 + O[N+](=O)[O-] → O=[N+]([O-])c1cc(OC2CCC3CCCCNC32)nnn1 + O: nitration of the aromatic ring with nitric acid; -22.2; -20.8
- C=Cc1ccc(B(O)O)c(C)c1C(C)=O + C → C=Cc1ccc(B(O)O)c(C)c1C + CC=O: exchange of groups with methane; 7.0; 4.9
- C=Cc1ccc(B(O)O)c(C)c1C(C)=O + Br → CC(=O)c1c(C(C)Br)ccc(B(O)O)c1C: addition of hydrogen bromide to the C=C bond; -15.5; -4.0
- NN(CCO)C(F)(F)c1nc(Cc2ncccc2C=NO)ns1 + O[N+](=O)[O-] → NN(CCO)C(F)(F)c1nc(Cc2ncc([N+](=O)[O-])cc2C=NO)ns1 + O: nitration of the aromatic ring with nitric acid; -26.2; -25.9
- NN(CCO)C(F)(F)c1nc(Cc2ncccc2C=NO)ns1 + ClCl → NN(CC(O)Cl)C(F)(F)c1nc(Cc2ncccc2C=NO)ns1 + Cl: chlorination of a saturated carbon; -29.5; -29.6
- O=CCNC(=O)CCc1ccccc1 + CN → CN=CCNC(=O)CCc1ccccc1 + O: imine formation with methylamine; -4.7; -3.8
- O=CCNC(=O)CCc1ccccc1 + [H][H] → O=C(CCc1ccccc1)NCCO: hydrogenation of the C=O bond; -19.9; -11.0
- O=C(NCC(F)(F)F)c1cccc(Cl)c1 + C → CC(F)(F)F + CNC(=O)c1cccc(Cl)c1: exchange of groups with methane; 0.4; -2.1
- O=C(NCC(F)(F)F)c1cccc(Cl)c1 + C → Cc1cccc(Cl)c1 + O=CNCC(F)(F)F: exchange of groups with methane; 7.8; 4.2
- COC(=O)c1cc(Cl)nc(C2CC2)c1 + ClCl → COC(=O)c1cc(Cl)nc(C2CC2)c1Cl + Cl: chlorination of the aromatic ring; -22.4; -21.9
- COC(=O)c1cc(Cl)nc(C2CC2)c1 + [H][H] → CCCc1cc(C(=O)OC)cc(Cl)n1: opening of the three-membered ring with hydrogen; -34.0; -26.3